**Computed bond dissociation enthalpy by substituent (gas phase, 298.15 K, machine-learned potential, ±0.5 kcal/mol)**

substituent: molecule, product, bond dissociation enthalpy (kcal/mol)
ethynyl: C#CCPc1ccc(N)cc1, C#C[CH]Pc1ccc(N)cc1 + [H], 86.9
amino: NCPc1ccc(N)cc1, N[CH]Pc1ccc(N)cc1 + [H], 87.2
4-cyanophenyl: N#Cc1ccc(CPc2ccc(N)cc2)cc1, N#Cc1ccc([CH]Pc2ccc(N)cc2)cc1 + [H], 87.5
4-methylphenyl: Cc1ccc(CPc2ccc(N)cc2)cc1, Cc1ccc([CH]Pc2ccc(N)cc2)cc1 + [H], 87.7
isopropenyl: C=C(C)CPc1ccc(N)cc1, C=C(C)[CH]Pc1ccc(N)cc1 + [H], 88.0
acetyl: CC(=O)CPc1ccc(N)cc1, CC(=O)[CH]Pc1ccc(N)cc1 + [H], 91.7
H: CPc1ccc(N)cc1, [CH2]Pc1ccc(N)cc1 + [H], 97.3

isopropyl: CC(C)CN(C)C(=O)CC1CO1, CC(C)C[N]C(=O)CC1CO1 + [CH3], 89.1
H: CN(C)C(=O)CC1CO1, [CH3] + C[N]C(=O)CC1CO1, 89.1
2-furyl: CN(Cc1ccco1)C(=O)CC1CO1, [CH3] + O=C(CC1CO1)[N]Cc1ccco1, 90.4
chloromethyl: CN(CCCl)C(=O)CC1CO1, [CH3] + O=C(CC1CO1)[N]CCCl, 90.5
2-thienyl: CN(Cc1cccs1)C(=O)CC1CO1, [CH3] + O=C(CC1CO1)[N]Cc1cccs1, 91.2
cyano: CN(CC#N)C(=O)CC1CO1, [CH3] + N#CC[N]C(=O)CC1CO1, 91.9

aminomethyl: NCCNC(=O)NCBr, [NH]C(=O)NCCN + [CH2]Br, 91.4
H: CNC(=O)NCBr, CNC([NH])=O + [CH2]Br, 91.5
tert-butyl: CC(C)(C)CNC(=O)NCBr, CC(C)(C)CNC([NH])=O + [CH2]Br, 91.7
carbamoyl: NC(=O)CNC(=O)NCBr, [NH]C(=O)NCC(N)=O + [CH2]Br, 91.8
ethyl: CCCNC(=O)NCBr, CCCNC([NH])=O + [CH2]Br, 91.8
carboxy: O=C(O)CNC(=O)NCBr, [NH]C(=O)NCC(=O)O + [CH2]Br, 91.9
ethynyl: C#CCNC(=O)NCBr, C#CCNC([NH])=O + [CH2]Br, 91.9
methylthio: CSCNC(=O)NCBr, CSCNC([NH])=O + [CH2]Br, 92.2
benzyl: O=C(NCBr)NCCc1ccccc1, [NH]C(=O)NCCc1ccccc1 + [CH2]Br, 92.2
fluoro: O=C(NCF)NCBr, [NH]C(=O)NCF + [CH2]Br, 92.3
trifluoromethyl: O=C(NCBr)NCC(F)(F)F, [NH]C(=O)NCC(F)(F)F + [CH2]Br, 92.3
formyl: O=CCNC(=O)NCBr, [NH]C(=O)NCC=O + [CH2]Br, 92.5